**Enthalpies of isomers, calculated (isolated molecules, 298.15 K, from a machine-learned potential, ±0.2 kcal/mol)**

C16H18F3N3

isomer: enthalpy above the lowest of these (kcal/mol)
C[C@@H]([C@@H]1CCCc2cccc(C(F)(F)F)c2C1)n1cnnc1: 0.0
C[C@@H]([C@H]1CCCc2cccc(C(F)(F)F)c2C1)n1cnnc1: 0.0

C7H11NO3

COCC(=O)/C=C\CC(N)=O: 0.0
COCC(=O)/C=C/CC(N)=O: 1.8

C7H10N4O

O/N=C/[C@@H]1CCCc2[nH]nnc21: 0.0
O/N=C\[C@@H]1CCCc2[nH]nnc21: 0.1